Calculated electron affinities of radicals (isolated molecules, 298.15 K, machine-learned potential, ±2 kJ/mol):

{"radical": "[C]#Cc1ccncc1C=O", "anion": "[C-]#Cc1ccncc1C=O", "electron_affinity_kj_per_mol": 389}
{"radical": "C[CH]C(=O)C=CCC#N", "anion": "C[CH-]C(=O)C=CCC#N", "electron_affinity_kj_per_mol": 202}
{"radical": "CCC(=O)C=C[CH]C#N", "anion": "CCC(=O)C=C[CH-]C#N", "electron_affinity_kj_per_mol": 250}
{"radical": "[CH2]C(=O)COC(=O)CC=[N+]=[N-]", "anion": "[CH2-]C(=O)COC(=O)CC=[N+]=[N-]", "electron_affinity_kj_per_mol": 225}
{"radical": "CC(=O)[CH]OC(=O)CC=[N+]=[N-]", "anion": "CC(=O)[CH-]OC(=O)CC=[N+]=[N-]", "electron_affinity_kj_per_mol": 201}
{"radical": "CC(=O)COC(=O)[CH]C=[N+]=[N-]", "anion": "CC(=O)COC(=O)[CH-]C=[N+]=[N-]", "electron_affinity_kj_per_mol": 174}
{"radical": "CS[C](NCC#N)C(=O)O", "anion": "CS[C-](NCC#N)C(=O)O", "electron_affinity_kj_per_mol": 184}
{"radical": "CSC([N]CC#N)C(=O)O", "anion": "CSC([N-]CC#N)C(=O)O", "electron_affinity_kj_per_mol": 296}
{"radical": "CSC(N[CH]C#N)C(=O)O", "anion": "CSC(N[CH-]C#N)C(=O)O", "electron_affinity_kj_per_mol": 155}
{"radical": "CSC(NCC#N)C([O])=O", "anion": "CSC(NCC#N)C(=O)[O-]", "electron_affinity_kj_per_mol": 384}
{"radical": "CC(C)(C)C1=CC=C(C#N)[N]1", "anion": "CC(C)(C)c1ccc(C#N)[n-]1", "electron_affinity_kj_per_mol": 290}
{"radical": "C=CC1=CC=C(C(C)C)[N]1", "anion": "C=Cc1ccc(C(C)C)[n-]1", "electron_affinity_kj_per_mol": 202}
{"radical": "CSc1ccc([S])o1", "anion": "CSc1ccc([S-])o1", "electron_affinity_kj_per_mol": 219}
{"radical": "CN(C)C1CCCC[C]1C(=O)O", "anion": "CN(C)C1CCCC[C-]1C(=O)O", "electron_affinity_kj_per_mol": 166}
{"radical": "CN(C)C1CCCCC1C([O])=O", "anion": "CN(C)C1CCCCC1C(=O)[O-]", "electron_affinity_kj_per_mol": 305}
{"radical": "[CH2]S(=O)(=O)c1cc(Cl)cc([N+](=O)[O-])c1", "anion": "[CH2-]S(=O)(=O)c1cc(Cl)cc([N+](=O)[O-])c1", "electron_affinity_kj_per_mol": 289}
{"radical": "O=C([CH]C1CC1)OCS", "anion": "O=C([CH-]C1CC1)OCS", "electron_affinity_kj_per_mol": 173}
{"radical": "O=C(CC1CC1)OC[S]", "anion": "O=C(CC1CC1)OC[S-]", "electron_affinity_kj_per_mol": 232}
{"radical": "C=C[CH]C(=O)Nc1cccc(CO)c1", "anion": "C=C[CH-]C(=O)Nc1cccc(CO)c1", "electron_affinity_kj_per_mol": 185}
{"radical": "C=CCC(=O)[N]c1cccc(CO)c1", "anion": "C=CCC(=O)[N-]c1cccc(CO)c1", "electron_affinity_kj_per_mol": 286}
{"radical": "C=CCC(=O)Nc1cccc(C[O])c1", "anion": "C=CCC(=O)Nc1cccc(C[O-])c1", "electron_affinity_kj_per_mol": 223}
{"radical": "N#CN1C(=O)[CH]C(=O)NC1=O", "anion": "N#Cn1c(=O)[cH-]c(=O)[nH]c1=O", "electron_affinity_kj_per_mol": 399}
{"radical": "N#CN1C(=O)CC(=O)[N]C1=O", "anion": "N#CN1C(=O)CC(=O)[N-]C1=O", "electron_affinity_kj_per_mol": 483}